# Conformers, calculated (gas phase, atoms numbered as in the SMILES, hydrogens last, from a machine-learned potential, ±0.4 kJ/mol)

## C#CCOC(=O)[C@@H](N)C(C)=O

conformer  shape                                                                                                                                                      ΔE (kJ/mol)
1          C2-C3-O4-C5 -80°; C3-O4-C5-O6 -6°; O4-C5-C7-N8 152°; C5-C7-N8-H16 141°; C5-C7-C9-C10 54°; hydrogen bond N8-H···O11 2.20 Å                                  0.0
2          C2-C3-O4-C5 -179°; C3-O4-C5-O6 -1°; O4-C5-C7-N8 177°; C5-C7-N8-H16 88°; C5-C7-C9-C10 89°                                                                   1.7
3          C2-C3-O4-C5 -177°; C3-O4-C5-O6 -2°; O4-C5-C7-N8 157°; C5-C7-N8-H16 21°; C5-C7-C9-C10 57°; hydrogen bond N8-H···O6 2.23 Å; hydrogen bond N8-H···O11 2.17 Å  2.4
4          C2-C3-O4-C5 -80°; C3-O4-C5-O6 -4°; O4-C5-C7-N8 173°; C5-C7-N8-H16 -26°; C5-C7-C9-C10 87°                                                                   3.0

## OCCCC(O)(O)C(F)F

conformer  shape                                                                                                                                                      ΔE (kJ/mol)
1          H11-O1-C2-C3 176°; O1-C2-C3-C4 -74°; C2-C3-C4-C5 81°; C3-C4-C5-O6 55°; C4-C5-O6-H18 179°; hydrogen bond O7-H···O1 1.76 Å                                   0.0
2          H11-O1-C2-C3 -53°; O1-C2-C3-C4 -68°; C2-C3-C4-C5 69°; C3-C4-C5-O6 -77°; C4-C5-O6-H18 56°; hydrogen bond O6-H···O1 1.78 Å                                   0.1
3          H11-O1-C2-C3 -57°; O1-C2-C3-C4 -68°; C2-C3-C4-C5 70°; C3-C4-C5-O6 172°; C4-C5-O6-H18 141°; hydrogen bond O7-H···O1 1.75 Å                                  3.7
4          H11-O1-C2-C3 -166°; O1-C2-C3-C4 -70°; C2-C3-C4-C5 64°; C3-C4-C5-O6 45°; C4-C5-O6-H18 -70°; hydrogen bond O6-H···O1 2.22 Å; hydrogen bond O7-H···O1 1.90 Å  8.3
5          H11-O1-C2-C3 -172°; O1-C2-C3-C4 -46°; C2-C3-C4-C5 -53°; C3-C4-C5-O6 60°; C4-C5-O6-H18 17°; hydrogen bond O6-H···O1 1.95 Å                                  9.1

## O=C(NC(F)F)[C@@H]1CO[C@@H]2CCCC[C@@H]21

conformer  shape                                                                                         ΔE (kJ/mol)
1          O1-C2-N3-C4 7°; C2-N3-C4-F5 -138°; O1-C2-C7-C8 14°; O9 on C10 axial; C7 on C15 equatorial     0.0
2          O1-C2-N3-C4 -5°; C2-N3-C4-F5 132°; O1-C2-C7-C8 -146°; hydrogen bond N3-H···O9 2.03 Å          4.0
3          O1-C2-N3-C4 1°; C2-N3-C4-F5 -124°; O1-C2-C7-C8 156°; O9 on C10 axial; C7 on C15 equatorial    7.2
4          O1-C2-N3-C4 -5°; C2-N3-C4-F5 -109°; O1-C2-C7-C8 -167°; O9 on C10 axial; C7 on C15 equatorial  8.4

## O=C(NC(F)F)[C@@H]1CO[C@@H]2CCCC[C@H]21

conformer  shape                                                                                              ΔE (kJ/mol)
1          O1-C2-N3-C4 2°; C2-N3-C4-F5 115°; O1-C2-C7-C8 32°; O9 on C10 equatorial; C7 on C15 equatorial      0.0
2          O1-C2-N3-C4 -2°; C2-N3-C4-F5 126°; O1-C2-C7-C8 -135°; O9 on C10 equatorial; C7 on C15 equatorial   0.8
3          O1-C2-N3-C4 174°; C2-N3-C4-F5 138°; O1-C2-C7-C8 -130°; O9 on C10 equatorial; C7 on C15 equatorial  12.9
4          O1-C2-N3-C4 -176°; C2-N3-C4-F5 57°; O1-C2-C7-C8 48°; O9 on C10 equatorial; C7 on C15 equatorial    13.4